Computed conformers of O=N[C@H](COC(F)(F)F)c1ccc([N+](=O)[O-])cc1 (isolated molecules, atoms numbered as in the SMILES, hydrogens last, ±0.004 eV):

| conformer | shape | ΔE (eV) |
| --- | --- | --- |
| 1 | O1-N2-C3-C4 -127°; N2-C3-C4-O5 66°; C3-C4-O5-C6 -172°; C4-O5-C6-F7 -58°; N2-C3-C10-C11 -123° | 0.000 |
| 2 | O1-N2-C3-C4 -121°; N2-C3-C4-O5 63°; C3-C4-O5-C6 101°; C4-O5-C6-F7 64°; N2-C3-C10-C11 -128° | 0.021 |
| 3 | O1-N2-C3-C4 -119°; N2-C3-C4-O5 63°; C3-C4-O5-C6 100°; C4-O5-C6-F7 -177°; N2-C3-C10-C11 47° | 0.022 |
| 4 | O1-N2-C3-C4 -121°; N2-C3-C4-O5 178°; C3-C4-O5-C6 174°; C4-O5-C6-F7 178°; N2-C3-C10-C11 52° | 0.047 |
| 5 | O1-N2-C3-C4 -67°; N2-C3-C4-O5 -64°; C3-C4-O5-C6 -177°; C4-O5-C6-F7 -59°; N2-C3-C10-C11 42° | 0.056 |